Geometry (calculated, isolated molecules, Å, at the energy minimum):

CCCCCC(C)(C)c1nc(C(=O)OC)ncc1B(O)O, C14H23BN2O4:

Rotational constants (GHz): 0.343, 0.241, 0.178

44
CCCCCC(C)(C)c1nc(C(=O)OC)ncc1B(O)O C14H23BN2O4
H -2.4977 0.2609 -2.1447
C 1.8354 2.5188 0.8239
C -1.8998 -1.0272 0.4972
C 1.8039 -1.6537 2.3340
C 0.2293 0.6780 -1.8213
C -1.8756 -0.5789 -2.4451
H -0.5811 1.6274 -0.0722
H 0.4687 -1.5202 -3.3899
H -2.4483 -1.4990 -2.3184
H 2.8376 -3.2804 4.8869
H 3.3693 -1.6394 4.4213
N -0.6287 -1.6912 2.4437
H 2.3020 4.0060 -0.6580
O 1.7657 -2.4612 3.3934
C 0.2942 -1.7589 -2.3404
C 1.8273 3.0240 -0.6135
H 3.7661 -3.0176 3.3825
H -3.0213 1.3109 0.1199
C 0.4497 -1.5093 1.6847
H 1.1670 3.1137 1.4496
C -1.7830 -1.4334 1.8314
H 1.2225 0.5085 -1.4038
H 1.2519 -1.8579 -1.8356
H 1.5240 1.4759 0.8856
O -3.7364 0.6939 -0.0437
H -5.1436 -1.2067 -0.3486
C 3.0239 -2.6047 4.0607
N 0.4757 -1.1810 0.4019
H -0.1079 3.9470 -0.6935
H -1.3950 2.0758 -1.5663
H 2.8348 2.5771 1.2517
H -2.6710 -1.5520 2.4421
C 0.4257 3.1449 -1.2106
C -0.6933 -0.9653 -0.2173
H -0.2271 -2.7161 -2.2911
H -1.6732 -0.4634 -3.5103
H 2.4395 2.3645 -1.2311
H 0.5061 3.4509 -2.2570
C -0.5466 -0.6480 -1.6996
O -4.2791 -1.5787 -0.1568
H 0.3587 0.8996 -2.8852
B -3.3463 -0.6128 0.0345
O 2.7907 -1.0926 1.9355
C -0.4148 1.8718 -1.1266

CCCCCN(C)C(C)(C)NN(c1nnns1)C(F)F, C11H22F2N6S:

Rotational constants (GHz): 0.388, 0.263, 0.181

42
CCCCCN(C)C(C)(C)NN(c1nnns1)C(F)F C11H22F2N6S
C -4.3682 0.5439 -0.6562
N 1.4109 -2.0783 -0.3438
C 2.5862 0.7470 1.7017
C 1.3580 1.8764 -1.0864
H -3.7121 0.5102 -1.5256
N 1.8441 -1.3170 0.7639
H -0.1806 0.2797 1.3866
C -3.9095 1.5890 0.3529
H 4.1259 -0.5971 -0.0951
C 2.1604 0.0804 0.3936
H 1.8314 2.6892 -0.5147
F 1.9838 -4.2768 0.0690
H 2.7668 1.8082 1.5337
H 2.0155 1.5936 -1.9021
C 3.3567 0.0244 -0.5495
H -5.3749 0.7590 -1.0123
N -2.0789 -2.2176 0.0245
H -2.3295 2.0183 1.7447
H 0.4475 2.2713 -1.5282
C -0.0664 1.0819 0.6592
H 3.3039 -2.8671 -0.4226
H 1.1129 -1.3516 1.4663
C -1.4101 1.2550 -0.0364
H -4.3690 -0.4500 -0.2087
H 3.5023 0.2919 2.0723
H -4.6506 1.6658 1.1510
H -1.5405 0.4351 -0.7436
C 0.0572 -2.2912 -0.4938
N 1.0130 0.7259 -0.2637
H 3.0760 -0.3975 -1.5138
N -0.8162 -1.9218 0.4123
S -0.6997 -3.0246 -1.8375
H 3.7774 1.0137 -0.7109
C -2.5514 1.2755 0.9728
H -2.5982 0.3038 1.4724
H 0.1736 1.9991 1.2194
F 2.1488 -3.4987 -1.9411
H -3.8681 2.5717 -0.1255
C 2.2836 -3.1589 -0.6390
N -2.2009 -2.7959 -1.1035
H 1.8214 0.6516 2.4712
H -1.4322 2.1826 -0.6138

CCCCOCOc1cc(NN)c(Br)cc1C(F)F, C12H17BrF2N2O2:

Rotational constants (GHz): 0.378, 0.151, 0.116

36
CCCCOCOc1cc(NN)c(Br)cc1C(F)F C12H17BrF2N2O2
C 1.8140 -2.2618 2.6035
C 0.9154 -2.4316 1.5411
H 0.6290 1.8863 -0.7684
H 0.8102 0.4203 -2.7132
F 2.1722 2.2055 2.7177
H -1.4406 3.0105 -4.2626
F 1.9687 1.2699 4.6784
C -1.0327 0.9585 -3.6939
C -0.2539 1.6864 -1.3778
H 0.7279 2.1032 -3.2052
C 1.9624 -1.0379 3.2273
Br 2.8447 -3.7299 3.2005
H -2.1002 0.0696 0.7734
C -1.4405 0.8871 0.4827
C 0.1447 1.2827 -2.7792
O -1.0025 0.6149 -0.8009
H -1.1512 -3.6157 0.5550
C 1.2150 0.0581 2.8160
H -0.8750 2.5881 -1.3825
H 2.6532 -0.9340 4.0505
H 0.4231 1.9149 3.6039
N -0.3064 -3.9571 0.1076
C 0.1603 -1.3268 1.1300
H 1.1629 -4.4360 1.3958
C -1.9794 2.1330 -3.9020
C 1.3677 1.3947 3.4657
H -0.4934 -1.4199 0.2791
H -1.5830 0.1121 -3.2816
N 0.8206 -3.6414 0.8825
O -0.3897 1.0206 1.4204
H -1.9598 1.8455 0.5327
H -2.7486 1.8900 -4.6331
C 0.3105 -0.0998 1.7651
H -2.4848 2.4090 -2.9769
H -0.2223 -3.5051 -0.7927
H -0.6385 0.6359 -4.6589

CCCCOc1cc([C@H](C)CC(N)=O)c(Br)o1, C12H18BrNO3:

Rotational constants (GHz): 0.556, 0.149, 0.124

35
CCCCOc1cc([C@H](C)CC(N)=O)c(Br)o1 C12H18BrNO3
Br -0.3039 -0.7221 3.7625
H -0.8530 1.6459 -2.1240
N 5.0770 0.0686 3.5752
O -1.2941 0.0576 1.3376
H -3.2572 2.2583 -2.3179
O 5.1461 -0.3798 1.3664
H -4.2425 0.0151 -1.7972
C 0.3473 -0.0060 -0.1848
H -1.2624 -0.0440 -2.4861
C -2.8883 1.3460 -2.7918
C 0.8962 -0.4257 1.0840
C 4.4990 -0.0946 2.3560
H 3.4902 -2.5613 1.8758
H 2.5645 0.0083 3.3115
C -5.2277 0.7880 -3.5489
H -2.6031 1.6109 -3.8131
H 4.5444 0.3527 4.3736
H -6.0087 0.0297 -3.5661
C -0.9626 0.2647 0.0460
H 2.8346 1.1550 2.0059
H 2.8545 -0.7230 0.3808
O -1.9832 0.6815 -0.6968
C 2.9988 0.1207 2.3167
C -3.9874 0.2934 -2.8199
C 2.4416 -2.2819 1.7796
H 6.0775 0.0282 3.6375
H -5.6340 1.6746 -3.0618
H 1.9758 -2.9479 1.0552
C 2.3215 -0.8277 1.3264
H 0.8777 0.0713 -1.1167
H -4.9955 1.0538 -4.5806
C -0.1431 -0.3635 1.9496
C -1.6431 0.8933 -2.0700
H 1.9494 -2.4314 2.7405
H -3.6065 -0.6089 -3.3051

CCCCOc1cccc(S)c1, C10H14OS:

Rotational constants (GHz): 1.783, 0.325, 0.283

26
CCCCOc1cccc(S)c1 C10H14OS
H -3.5132 -2.8666 -0.1470
C -1.2025 -0.4032 -0.0124
H -1.2565 -2.2939 -1.0100
C 4.3121 0.0418 -1.0617
H 4.9903 -0.7093 -0.6600
C -3.7387 -1.0454 0.9576
C 0.6628 1.0558 -0.2144
H -5.0567 0.6663 2.5279
C -3.0534 -1.9266 0.1232
H 2.4500 2.0597 -0.7543
C 2.9636 0.0073 -0.3583
H 1.8660 0.9312 -1.9672
H 4.7874 1.0167 -0.9486
H 0.0412 1.8850 -0.5623
H 4.1972 -0.1485 -2.1291
O 0.0300 -0.1772 -0.5321
S -3.9203 1.3458 2.3506
H 3.1019 0.1618 0.7148
C -3.1423 0.1608 1.3002
C -1.8715 0.4900 0.8177
C -1.7960 -1.6185 -0.3627
C 2.0122 1.0677 -0.8934
H 0.7780 1.1399 0.8711
H 2.5065 -0.9754 -0.4760
H -1.4279 1.4339 1.0956
H -4.7200 -1.2991 1.3310

CCCC[P@](C)c1nnccc1[Si](C)(C)CNC(C)=O, C14H26N3OPSi:

Rotational constants (GHz): 0.368, 0.218, 0.196

46
CCCC[P@](C)c1nnccc1[Si](C)(C)CNC(C)=O C14H26N3OPSi
C 3.0909 1.4130 1.1204
H -0.9623 3.6482 -0.0302
H 4.0814 1.5582 1.5302
H -0.1270 -0.4162 5.5190
C -0.1669 -2.2619 -0.9949
H -1.9046 -0.7434 1.4346
H 0.7047 0.2828 -2.7383
C -0.8282 0.2150 3.5534
C 1.1854 0.0495 0.6280
C -1.1019 0.0452 -3.8849
Si 0.3011 -1.6176 0.6889
H 0.5422 1.4066 -4.0661
H 0.0950 -1.7338 -4.1697
H 0.6949 -2.2521 -1.6642
H -1.4748 2.4207 -2.7391
H 1.7766 -2.5332 2.4900
H 0.1448 2.7787 -2.1411
C 0.6516 1.2404 0.0861
H 2.9790 -0.6710 1.5970
H -2.6227 3.0857 -0.3589
H -1.8292 2.6578 1.1709
H -0.5145 -3.2939 -0.9150
H -0.9567 -1.6653 -1.4466
N 2.5400 2.4966 0.5843
H -1.3193 -1.6573 -5.2181
H -1.7305 -2.4417 1.8700
H 2.3904 -2.9571 0.8921
N -0.8301 -1.0844 3.1704
H 0.0854 -0.6481 -5.5560
H 1.0056 -3.8144 1.5539
C -1.2056 -1.4852 1.8192
P -1.0447 1.2960 -0.6594
C 1.4818 -2.8344 1.4836
H 0.5291 1.1164 4.9093
H -1.7204 -0.3845 -3.0933
N 1.3185 2.3985 0.0617
C -0.0172 0.9166 -3.2653
H -0.4932 -1.7761 3.8135
H -1.7651 0.6806 -4.4776
C -0.5720 1.9740 -2.3125
C 2.4625 0.1718 1.1573
H -1.1309 1.0472 5.4809
C -0.3578 0.4882 4.9598
O -1.1828 1.1125 2.8045
C -0.5315 -1.0622 -4.7579
C -1.6713 2.8340 0.1100